Geometry, computed (isolated molecules, Å, at the energy minimum)

28
C7H15BN2O3
C -0.4196 1.3804 -0.6509
H -2.2753 -0.0174 1.8888
H -3.0613 -1.3560 -0.1039
C 2.5178 -0.5436 2.0491
H 2.1498 0.8211 -1.0411
H 1.9704 -1.3319 2.5612
H -2.8417 0.9852 0.5664
H -2.3969 0.1426 -1.9265
C -2.0548 0.2887 0.8636
C -2.0634 -0.9156 -0.0812
C -0.7280 1.0440 0.8107
B 0.8402 -0.3737 -1.9485
O 2.0832 1.5085 0.9096
O 0.7546 -1.5194 -2.7086
H -1.5405 -1.3887 -2.1301
C 1.6226 0.4906 1.4158
H 3.1290 -0.9842 1.2633
H 1.6297 -1.8040 -2.9737
H 0.0167 -0.6651 1.8196
C -1.6343 -0.5150 -1.4913
H -1.2297 2.0280 -1.0070
H 0.5036 1.9433 -0.7233
H -1.3815 -1.6896 0.2798
N -0.3652 0.1879 -1.4586
O 2.0904 0.1454 -1.7243
N 0.3025 0.2077 1.4142
H -0.8003 1.9760 1.3764
H 3.1816 -0.0452 2.7503

Structure: CC(=O)N[C@@H]1CCCN(B(O)O)C1

22
C7H11NO3
H -0.8104 2.5826 -1.3867
C -0.4847 -2.5149 -1.1762
O -0.3537 1.9654 2.3556
C 0.3349 -0.3183 2.4484
O -0.6991 0.5198 -1.1371
H -1.5352 1.9683 0.1203
N 1.1844 -0.7310 -0.8197
C -1.3707 1.7652 -0.9348
H 1.3876 -2.3355 -2.1240
H -0.0861 -0.2993 3.4484
H 1.3693 -0.6597 2.4703
C 0.2511 1.0510 1.8411
C 0.6104 -1.6584 -1.7636
H -2.3246 1.6615 -1.4399
H -0.2108 -1.0246 1.8197
C 0.4967 0.2991 -0.5411
H 0.8566 2.2958 0.2178
C 0.9767 1.2559 0.5108
H -0.8510 -3.3085 -1.8524
H 0.1766 -1.1693 -2.6437
O -0.9501 -2.3832 -0.0727
H 2.0323 1.0379 0.6595

Structure: CO/C(CC(C)=O)=N\CC=O

35
C11H18N2O4
H -0.4002 -1.7364 1.9995
C 1.0965 -0.3642 2.0943
O -0.9803 0.7255 -1.7068
N -0.1651 -0.9214 2.5521
C -2.2771 0.3782 -1.2172
H -1.0108 2.5809 -0.8219
C -2.1748 -0.2392 0.1633
H 2.1078 -3.5698 -1.4536
C -1.4429 0.6998 1.1215
H 2.7157 -2.3010 -2.5073
H -2.8946 1.2826 -1.1893
N 0.9683 -0.8753 -0.3136
H 1.9937 0.7368 0.4974
H 0.9646 -2.4871 -2.2707
H -2.1584 -0.3917 2.8424
H 1.8747 -1.1204 2.1508
C 1.9382 -2.5491 -1.7884
O 1.0957 1.7252 -2.8207
H -3.1801 -0.4376 0.5413
C -0.1044 1.1970 0.5412
C 1.0571 0.2002 0.6705
C 0.9202 2.1711 -1.5713
C -1.2290 0.0658 2.4988
O 3.0922 -1.5685 0.0607
H -2.6979 -0.3088 -1.9473
H -1.6580 -1.1984 0.0944
O 1.6953 2.9085 -1.0332
H -0.9726 0.8529 3.2131
H -2.0790 1.5838 1.2519
H 0.2712 -0.7940 -1.0334
C -0.3531 1.7037 -0.8803
H 1.3705 0.4469 2.7746
H 0.3388 1.1607 -3.0346
C 2.0726 -1.6248 -0.6024
H 0.2055 2.0683 1.1240

Structure: CC(=O)N[C@@H]1CNC[C@@H]2CCO[C@H](C(=O)O)[C@@H]21